## Enthalpies of homolysis (calculated, gas phase, 298.15 K, machine-learned potential, ±0.5 kcal/mol)

### C=CC1COC([N+](=O)[O-])C1

bond: radicals formed, enthalpy of homolysis (kcal/mol)
C-H: [CH]=CC1COC([N+](=O)[O-])C1 + [H], 111.7
C-H: C=[C]C1COC([N+](=O)[O-])C1 + [H], 108.8
C-C: [CH]=C + O=[N+]([O-])C1C[CH]CO1, 99.4
C-H: C=CC1[CH]C([N+](=O)[O-])OC1 + [H], 99.3
C-H: C=CC1[CH]OC([N+](=O)[O-])C1 + [H], 96.7
C-H: C=CC1CO[C]([N+](=O)[O-])C1 + [H], 92.7
C-H: C=C[C]1COC([N+](=O)[O-])C1 + [H], 84.1
C-N: C=CC1C[CH]OC1 + O=[N+][O-], 60.1

### O=C1NC(=O)C(c2ccncc2)N1

N-H: O=C1[N]C(=O)C(c2ccncc2)N1 + [H], 120.1
C-H: O=C1NC(=O)C(c2[c]cncc2)N1 + [H], 113.5
N-H: O=C1[N]C(c2ccncc2)C(=O)N1 + [H], 108.1
C-H: O=C1NC(=O)C(c2c[c]ncc2)N1 + [H], 107.5
C-C: O=C1[CH]NC(=O)N1 + [c]1ccncc1, 87.0
C-H: O=C1N[C](c2ccncc2)C(=O)N1 + [H], 75.8

### CN(C)c1nc(C(N)=O)co1

C-H: CN(C)c1nc(C(N)=O)[c]o1 + [H], 123.1
N-H: CN(C)c1nc(C([NH])=O)co1 + [H], 115.0
C-C: CN(C)c1n[c]co1 + N[C]=O, 110.3
C-N: C[N]C + NC(=O)c1co[c]n1, 109.0
C-N: CN(C)c1nc([C]=O)co1 + [NH2], 102.7
C-H: [CH2]N(C)c1nc(C(N)=O)co1 + [H], 92.7
C-N: [CH3] + C[N]c1nc(C(N)=O)co1, 71.2

### COc1cccc(NCC(C)(C)C)c1

C-H: COc1[c]ccc(NCC(C)(C)C)c1 + [H], 113.7
C-H: COc1cc[c]c(NCC(C)(C)C)c1 + [H], 113.4
C-H: COc1[c]c(NCC(C)(C)C)ccc1 + [H], 112.3
C-H: COc1c[c]cc(NCC(C)(C)C)c1 + [H], 112.2
C-O: C[O] + CC(C)(C)CNc1c[c]ccc1, 101.8
C-H: [CH2]C(C)(C)CNc1cccc(OC)c1 + [H], 101.3
C-N: COc1c[c]ccc1 + CC(C)(C)C[NH], 99.5
C-H: [CH2]Oc1cccc(NCC(C)(C)C)c1 + [H], 97.4
C-H: COc1cccc(N[CH]C(C)(C)C)c1 + [H], 91.3
C-C: COc1cccc(NC[C](C)C)c1 + [CH3], 87.0
N-H: COc1cccc([N]CC(C)(C)C)c1 + [H], 86.6
C-C: [CH2]Nc1cccc(OC)c1 + C[C](C)C, 78.0
C-N: COc1cccc([NH])c1 + [CH2]C(C)(C)C, 73.1
C-O: [CH3] + CC(C)(C)CNc1cccc([O])c1, 63.5